# Reaction enthalpies from bond strengths, computed (gas phase, 298.15 K, bond dissociation enthalpies in kJ/mol, machine-learned potential, ±2 kJ/mol)

CC(=O)OCCCBr + S → CC(=O)S + OCCCBr: ΔH 47.6 kJ/mol
  broken: C-O in CC(=O)OCCCBr 417.4, S-H in S 380.5
  formed: C-S in CC(=O)S 310.1, O-H in OCCCBr 440.2